Isomers of C15H27BN2O4 (calculated, isolated molecules, 298.15 K, from a machine-learned potential, ±0.3 kcal/mol)

isomer	relative enthalpy (kcal/mol)
OB(O)[C@@]12CCN[C@@]13C[C@H](NCOCC1CCC1)C[C@H]3CO2	0.9
OB(O)[C@@]12CCN[C@]13C[C@@H](NCOCC1CCC1)C[C@@H]3CO2	17.1
OB(O)[C@@]12CCN[C@@]13C[C@H](NCOCC1CCC1)C[C@@H]3CO2	10.5
OB(O)[C@@]12CCN[C@@]13C[C@@H](NCOCC1CCC1)C[C@H]3CO2	0.0